Relaxed molecules, computed positions (Å). Atoms in the order of the SMILES, hydrogens last

atom x y z
C1 2.163 0.071 -5.146
C2 2.259 -0.736 -4.091
C3 1.943 -0.338 -2.686
C4 0.793 -1.165 -2.098
C5 0.525 -0.823 -0.667
C6 -0.637 -0.334 -0.219
C7 -0.964 0.033 1.163
C8 -0.136 -0.259 2.253
C9 -0.480 0.119 3.539
C10 -1.673 0.804 3.788
N11 -2.047 1.127 5.095
C12 -2.510 1.094 2.713
C13 -2.157 0.710 1.426
H14 1.853 1.102 -5.035
H15 2.393 -0.274 -6.144
H16 2.568 -1.766 -4.242
H17 1.685 0.722 -2.649
H18 2.827 -0.476 -2.056
H19 -0.108 -1.007 -2.692
H20 1.049 -2.226 -2.183
H21 1.351 -0.969 0.023
H22 -1.434 -0.177 -0.940
H23 0.788 -0.797 2.098
H24 0.174 -0.128 4.366
H25 -2.683 1.903 5.164
H26 -1.274 1.231 5.732
H27 -3.443 1.615 2.885
H28 -2.820 0.946 0.604

Bonds of each atom but hydrogen, with their lengths:
C1: C2 1.332, H14 1.082, H15 1.081
C2: C1 1.332, C3 1.494, H16 1.086
C3: C2 1.494, C4 1.534, H17 1.092, H18 1.094
C4: C3 1.534, C5 1.496, H19 1.091, H20 1.095
C5: C4 1.496, C6 1.338, H21 1.086
C6: C5 1.338, C7 1.467, H22 1.086
C7: C6 1.467, C8 1.400, C13 1.397
C8: C7 1.400, C9 1.384, H23 1.080
C9: C8 1.384, C10 1.398, H24 1.083
C10: C9 1.398, N11 1.397, C12 1.393
N11: C10 1.397, H25 1.006, H26 1.007
C12: C10 1.393, C13 1.389, H27 1.082
C13: C7 1.397, C12 1.389, H28 1.082

Double bonds: C1=C2, C5=C6
Aromatic bonds: C7:C8, C7:C13, C8:C9, C9:C10, C10:C12, C12:C13

SMILES: C=CCC/C=C/c1ccc(N)cc1


atom x y z
C1 -0.017 1.872 0.589
N2 -0.051 0.908 -0.495
C3 0.461 1.307 -1.795
O4 1.806 0.964 -1.981
C5 -0.162 -0.433 -0.309
O6 0.063 -1.220 -1.220
C7 -0.611 -0.922 1.053
C8 -0.519 -2.423 1.143
F9 -1.169 -2.838 2.267
F10 0.778 -2.794 1.278
H11 -0.695 1.580 1.384
H12 0.988 1.988 0.999
H13 -0.349 2.835 0.209
H14 -0.168 0.848 -2.556
H15 0.396 2.389 -1.860
H16 1.824 0.006 -2.071
H17 0.000 -0.501 1.851
H18 -1.644 -0.621 1.229
H19 -0.934 -2.943 0.286

Bonds of each atom but hydrogen, with their lengths:
C1: N2 1.451, H11 1.085, H12 1.092, H13 1.087
N2: C1 1.451, C3 1.453, C5 1.358
C3: N2 1.453, O4 1.400, H14 1.089, H15 1.086
O4: C3 1.400, H16 0.962
C5: N2 1.358, O6 1.225, C7 1.515
O6: C5 1.225
C7: C5 1.515, C8 1.507, H17 1.090, H18 1.090
C8: C7 1.507, F9 1.363, F10 1.356, H19 1.085
F9: C8 1.363
F10: C8 1.356

Double bond: C5=O6

SMILES: CN(CO)C(=O)CC(F)F


atom x y z
N1 1.703 1.319 0.803
C2 1.575 -0.002 0.190
C3 0.147 -0.275 -0.145
C4 -0.994 -0.001 0.643
C5 -2.036 -0.468 -0.118
Br6 -3.869 -0.484 0.194
N7 -1.517 -0.971 -1.257
N8 -0.175 -0.855 -1.298
H9 1.470 2.037 0.129
H10 2.659 1.481 1.087
H11 2.164 -0.143 -0.721
H12 1.921 -0.736 0.919
H13 -1.038 0.473 1.606
H14 -2.015 -1.374 -2.029

Bonds of each atom but hydrogen, with their lengths:
N1: C2 1.462, H9 1.012, H10 1.010
C2: N1 1.462, C3 1.492, H11 1.094, H12 1.091
C3: C2 1.492, C4 1.413, N8 1.330
C4: C3 1.413, C5 1.372, H13 1.074
C5: C4 1.372, Br6 1.859, N7 1.349
Br6: C5 1.859
N7: C5 1.349, N8 1.348, H14 1.003
N8: C3 1.330, N7 1.348

Aromatic bonds: C3:C4, C3:N8, C4:C5, C5:N7, N7:N8

SMILES: NCc1cc(Br)[nH]n1


atom x y z
N1 0.840 0.920 -2.945
C2 0.641 1.592 -1.661
C3 0.240 0.606 -0.595
C4 0.847 -0.649 -0.522
C5 0.500 -1.547 0.477
C6 -0.472 -1.193 1.403
O7 -0.825 -2.140 2.352
N8 -0.830 -1.549 3.690
O9 -1.170 -2.339 4.473
C10 -1.102 0.040 1.344
C11 -0.733 0.935 0.345
H12 -0.038 0.542 -3.276
H13 1.159 1.581 -3.640
H14 1.591 2.054 -1.386
H15 -0.105 2.393 -1.692
H16 1.589 -0.916 -1.261
H17 0.967 -2.519 0.548
H18 -1.874 0.290 2.057
H19 -1.222 1.899 0.291

Bonds of each atom but hydrogen, with their lengths:
N1: C2 1.463, H12 1.012, H13 1.011
C2: N1 1.463, C3 1.506, H14 1.092, H15 1.095
C3: C2 1.506, C4 1.396, C11 1.392
C4: C3 1.396, C5 1.387, H16 1.081
C5: C4 1.387, C6 1.388, H17 1.081
C6: C5 1.388, O7 1.386, C10 1.386
O7: C6 1.386, N8 1.463
N8: O7 1.463, O9 1.163
O9: N8 1.163
C10: C6 1.386, C11 1.391, H18 1.080
C11: C3 1.392, C10 1.391, H19 1.082

Double bond: N8=O9
Aromatic bonds: C3:C4, C3:C11, C4:C5, C5:C6, C6:C10, C10:C11

SMILES: NCc1ccc(ON=O)cc1


atom x y z
C1 -1.141 2.604 0.113
C2 -0.372 1.424 0.688
C3 -0.673 0.124 -0.054
C4 0.039 -1.050 0.559
C5 0.984 -1.741 -0.030
C6 1.932 -2.417 -0.628
O7 1.756 -3.544 -1.393
H8 -2.217 2.442 0.190
H9 -0.902 3.527 0.639
H10 -0.900 2.745 -0.941
H11 -0.619 1.300 1.745
H12 0.702 1.615 0.640
H13 -0.384 0.218 -1.101
H14 -1.752 -0.058 -0.028
H15 -0.244 -1.307 1.578
H16 2.973 -2.138 -0.561
H17 0.817 -3.747 -1.413

Bonds of each atom but hydrogen, with their lengths:
C1: C2 1.521, H8 1.091, H9 1.089, H10 1.090
C2: C1 1.521, C3 1.527, H11 1.093, H12 1.092
C3: C2 1.527, C4 1.504, H13 1.090, H14 1.095
C4: C3 1.504, C5 1.311, H15 1.088
C5: C4 1.311, C6 1.309
C6: C5 1.309, O7 1.373, H16 1.080
O7: C6 1.373, H17 0.961

Double bonds: C4=C5, C5=C6

SMILES: CCCC=C=CO


atom x y z
O1 -2.048 -2.041 -0.688
C2 -2.059 -1.506 -1.771
O3 -2.574 -2.115 -2.862
C4 -1.536 -0.173 -2.121
C5 -1.168 0.762 -1.237
C6 -1.194 0.680 0.260
C7 0.214 0.542 0.793
C8 0.823 -0.714 0.830
C9 2.129 -0.849 1.283
C10 2.844 0.268 1.703
C11 2.243 1.522 1.670
C12 0.935 1.655 1.216
H13 -2.889 -2.977 -2.560
H14 -1.468 0.032 -3.179
H15 -0.782 1.692 -1.642
H16 -1.800 -0.159 0.585
H17 -1.632 1.602 0.647
H18 0.262 -1.581 0.504
H19 2.588 -1.827 1.311
H20 3.859 0.162 2.058
H21 2.790 2.394 2.001
H22 0.468 2.632 1.199

Bonds of each atom but hydrogen, with their lengths:
O1: C2 1.208
C2: O1 1.208, O3 1.351, C4 1.474
O3: C2 1.351, H13 0.966
C4: C2 1.474, C5 1.338, H14 1.080
C5: C4 1.338, C6 1.499, H15 1.085
C6: C5 1.499, C7 1.512, H16 1.085, H17 1.092
C7: C6 1.512, C8 1.396, C12 1.392
C8: C7 1.396, C9 1.389, H18 1.083
C9: C8 1.389, C10 1.391, H19 1.081
C10: C9 1.391, C11 1.391, H20 1.081
C11: C10 1.391, C12 1.391, H21 1.081
C12: C7 1.392, C11 1.391, H22 1.083

Double bonds: O1=C2, C4=C5
Aromatic bonds: C7:C8, C7:C12, C8:C9, C9:C10, C10:C11, C11:C12

SMILES: O=C(O)/C=C\Cc1ccccc1